# Enthalpies of isomers, computed (gas phase, 298.15 K, ±1.2 kJ/mol)

## C3H10N2OSi

isomer: enthalpy above the lowest of these (kJ/mol)
NC/C(C[SiH3])=N/O: 208
NCC/C([SiH3])=N\O: 225
NC(=O)[C@H](N)C[SiH3]: 0

## C12H15Cl

Cl[C@H]1CCC[C@@H](c2ccccc2)C1: 0
Cl[C@H]1CCC[C@H](c2ccccc2)C1: 1